# Calculated bonds broken and formed (gas phase, 298.15 K, bond dissociation enthalpies in kJ/mol, ±2 kJ/mol)

FC(F)(F)OC1(Cl)CCCOC1Oc1ncncn1 + CCl → C + FC(F)(F)OC1(Cl)CCCOC1Oc1ncnc(Cl)n1: ΔH -24.1 kJ/mol
  broken: H-C in FC(F)(F)OC1(Cl)CCCOC1Oc1ncncn1 454.4, C-Cl in CCl 349.7
  formed: H-C in C 438.0, C-Cl in FC(F)(F)OC1(Cl)CCCOC1Oc1ncnc(Cl)n1 390.2

COC(=O)c1csnn1 + ClCl → Clc1csnn1 + COC(=O)Cl: ΔH -70.0 kJ/mol
  broken: C-C in COC(=O)c1csnn1 454.8, Cl-Cl in ClCl 242.0
  formed: C-Cl in Clc1csnn1 407.1, C-Cl in COC(=O)Cl 359.7

O=C(CO)COP(=O)(O)O + Cl → O=C(Cl)CO + COP(=O)(O)O: ΔH 21.4 kJ/mol
  broken: C-C in O=C(CO)COP(=O)(O)O 364.2, Cl-H in Cl 431.1
  formed: C-Cl in O=C(Cl)CO 354.9, C-H in COP(=O)(O)O 419.0

CB(C)CC1CO1 + CCl → CCB(C)C + ClC1CO1: ΔH 9.9 kJ/mol
  broken: C-C in CB(C)CC1CO1 375.6, C-Cl in CCl 349.7
  formed: C-C in CCB(C)C 342.1, C-Cl in ClC1CO1 373.3